**Enthalpies of isomers, computed (isolated molecules, 298.15 K, from a machine-learned potential, ±0.2 kcal/mol)**

C7H8N2O4

{"isomer": "C=CC[C@@H]1C(=O)NC(=O)[C@H]1[N+](=O)[O-]", "delta_h_relative_to_the_lowest_isomer_listed_kcal_per_mol": 0.0}
{"isomer": "C=CC[C@@H]1C(=O)NC(=O)[C@@H]1[N+](=O)[O-]", "delta_h_relative_to_the_lowest_isomer_listed_kcal_per_mol": 1.4}

C23H26

{"isomer": "C(#C[C@@H]1CC[C@H]2CCCCC[C@@H]2C1)c1cccc2ccccc12", "delta_h_relative_to_the_lowest_isomer_listed_kcal_per_mol": 0.0}
{"isomer": "C(#C[C@@H]1CC[C@H]2CCCCC[C@H]2C1)c1cccc2ccccc12", "delta_h_relative_to_the_lowest_isomer_listed_kcal_per_mol": 3.1}
{"isomer": "C(#C[C@@H]1CC[C@@H]2CCCCC[C@@H]2C1)c1cccc2ccccc12", "delta_h_relative_to_the_lowest_isomer_listed_kcal_per_mol": 4.2}
{"isomer": "C(#C[C@@H]1CC[C@@H]2CCCCC[C@H]2C1)c1cccc2ccccc12", "delta_h_relative_to_the_lowest_isomer_listed_kcal_per_mol": 4.7}

C4H10N2O

{"isomer": "CN(C)[C@@H]1O[C@@H]1N", "delta_h_relative_to_the_lowest_isomer_listed_kcal_per_mol": 0.0}
{"isomer": "CN(C)[C@@H]1O[C@H]1N", "delta_h_relative_to_the_lowest_isomer_listed_kcal_per_mol": 0.8}